Calculated electron affinities of radicals (gas phase, 298.15 K, from a machine-learned potential, ±3 kJ/mol)

| radical | anion | electron affinity (kJ/mol) |
| --- | --- | --- |
| C=COC(C=CC[NH])c1ccc(N)cc1 | C=COC(C=CC[NH-])c1ccc(N)cc1 | 113.6 |
| C=COC(C=CCN)c1ccc([NH])cc1 | C=COC(C=CCN)c1ccc([NH-])cc1 | 186.0 |
| C=COC(C=C[CH]C(C)=O)c1ccccc1 | C=COC(C=C[CH-]C(C)=O)c1ccccc1 | 214.5 |
| C=COC(C=C[CH]C#N)CO | C=COC(C=C[CH-]C#N)CO | 215.2 |
| [CH2]C(=O)CC=CC(OC=C)c1ccccc1 | C=COC(C=CCC([CH2-])=O)c1ccccc1 | 218.7 |
| C=COC(C=CC[O])c1ccco1 | C=COC(C=CC[O-])c1ccco1 | 244.2 |
| C=COC(C=CCC[O])c1ccc(F)cc1 | C=COC(C=CCC[O-])c1ccc(F)cc1 | 245.2 |
| C=COC(C=CCC#N)C[O] | C=COC(C=CCC#N)C[O-] | 258.7 |